Vibrations of C(=C\[C@H]1CC[C@H]2CC[C@]23CCC[C@H]13)/c1cnon1, C15H20N2O, calculated (isolated molecules, harmonic):

Frequencies (harmonic, cm-1): 30, 43, 45, 90, 109, 119, 170, 174, 246, 253, 264, 277, 329, 358, 374, 444, 453, 475, 489, 528, 588, 628, 631, 637, 697, 746, 774, 790, 829, 852, 864, 878, 883, 887, 901, 918, 921, 928, 947, 959, 963, 992, 996, 1001, 1012, 1034, 1042, 1061, 1076, 1090, 1125, 1128, 1138, 1159, 1180, 1194, 1204, 1209, 1215, 1240, 1248, 1256, 1260, 1273, 1284, 1302, 1310, 1317, 1325, 1337, 1344, 1346, 1357, 1372, 1382, 1386, 1399, 1446, 1466, 1482, 1487, 1492, 1494, 1498, 1507, 1514, 1590, 1715, 3000, 3014, 3017, 3018, 3023, 3042, 3045, 3046, 3047, 3062, 3064, 3077, 3087, 3096, 3102, 3108, 3122, 3122, 3177, 3273
Zero-point energy: 863.2 kJ/mol
Entropy at 298.15 K (vibrations below 60 cm^-1 counted as 60): 519.6 J/(mol K)
Rotational constants (GHz): 0.975, 0.190, 0.176